Distorted molecules: calculated positions (Å) and forces (eV/Å, ±0.009); atoms in the order of the SMILES, hydrogens last

# OB(O)/C=C/C=C\C=C\Cc1ccccc1

Energy above the relaxed shape: 2.389 eV

atom x y z Fx Fy Fz
O1 -4.235 -4.125 3.537 -0.262 0.999 -2.032
B2 -3.517 -3.376 2.582 1.251 0.309 1.532
O3 -4.135 -2.754 1.525 -1.775 -1.481 1.072
C4 -1.932 -3.105 2.836 -4.876 -2.926 2.309
C5 -1.301 -2.438 1.946 5.401 0.992 0.744
C6 0.171 -2.218 2.122 -1.100 -0.858 0.682
C7 0.923 -1.591 1.239 0.669 1.389 -1.266
C8 0.424 -0.953 -0.001 6.214 1.356 0.305
C9 1.339 -0.238 -0.767 0.333 -0.076 -0.314
C10 0.926 0.483 -2.106 0.980 -4.647 0.062
C11 1.274 1.849 -2.128 -1.825 5.480 4.429
C12 2.226 2.473 -2.889 0.543 -2.398 -2.113
C13 2.498 3.798 -2.950 -2.081 2.896 4.159
C14 1.852 4.692 -1.965 -0.684 -6.290 -1.735
C15 0.869 4.135 -1.142 -0.270 -1.480 1.147
C16 0.621 2.725 -1.084 1.780 0.372 -4.009
H17 -3.672 -4.511 4.186 0.510 -0.252 0.521
H18 -5.086 -3.053 1.600 1.389 0.740 -0.491
H19 -1.540 -3.572 3.762 0.435 0.498 -0.845
H20 -1.758 -1.962 1.164 -1.187 0.797 -1.938
H21 0.709 -2.620 2.998 -0.818 0.081 -0.316
H22 1.990 -1.433 1.499 -0.741 -0.121 -0.552
H23 -0.512 -0.964 -0.368 -3.245 -0.360 -0.691
H24 2.486 -0.143 -0.547 -2.384 -0.324 -0.004
H25 -0.137 0.216 -2.237 0.382 0.527 -0.320
H26 1.549 0.010 -2.936 -1.023 0.045 0.832
H27 2.705 1.789 -3.602 0.132 0.401 0.040
H28 3.207 4.280 -3.524 1.398 0.267 -1.472
H29 2.014 5.667 -1.970 0.834 4.153 -0.060
H30 0.295 4.734 -0.421 0.419 0.008 -0.457
H31 -0.198 2.298 -0.560 -0.399 -0.096 0.781

# C=C[C@H](C=O)C(C)(C)C

Energy above the relaxed shape: 0.405 eV

atom x y z Fx Fy Fz
C1 -0.637 2.223 -1.742 2.147 1.421 0.592
C2 -0.024 1.702 -0.657 -0.698 0.504 -0.971
C3 -0.616 0.598 0.143 -1.331 -0.136 -0.444
C4 -0.868 1.090 1.560 0.788 0.177 -0.879
O5 -1.905 0.972 2.141 -0.605 -0.043 0.525
C6 0.234 -0.674 0.140 -1.707 -2.299 -0.093
C7 -0.557 -1.799 0.975 2.117 1.005 -0.653
C8 1.604 -0.486 0.684 0.015 0.065 1.892
C9 0.305 -1.216 -1.280 2.450 0.577 -0.368
H10 -0.167 3.105 -2.242 -0.418 -0.948 0.351
H11 -1.557 1.905 -2.146 -0.906 -0.530 -0.133
H12 0.925 2.109 -0.334 0.043 0.129 -0.005
H13 -1.619 0.362 -0.334 1.011 0.096 0.760
H14 0.009 1.610 2.001 -0.183 -0.047 0.209
H15 -1.536 -1.906 0.549 -0.445 -0.230 -0.014
H16 -0.602 -1.444 1.999 -0.246 -0.357 0.249
H17 0.040 -2.741 0.905 -0.657 0.656 0.155
H18 1.561 -0.156 1.737 -0.002 0.054 -0.326
H19 2.151 0.244 0.147 0.665 0.639 -0.624
H20 2.169 -1.402 0.739 0.131 -0.424 -0.364
H21 0.843 -0.517 -1.942 -0.137 0.024 0.258
H22 -0.624 -1.353 -1.745 -1.475 -0.462 -0.365
H23 0.927 -2.127 -1.340 -0.558 0.130 0.250

# CN(/C=C/CO)CF

Energy above the relaxed shape: 2.673 eV

atom x y z Fx Fy Fz
C1 0.021 1.828 -0.954 4.879 1.188 7.012
N2 -0.623 1.135 0.277 2.125 0.007 -3.494
C3 -0.365 -0.270 0.188 -4.830 5.121 10.176
C4 -0.003 -1.042 -0.685 2.518 -5.967 -9.010
C5 -0.112 -2.588 -0.568 3.069 1.396 3.486
O6 1.282 -3.141 -0.418 1.501 1.910 1.284
C7 -0.428 1.815 1.511 -4.652 1.215 -2.288
F8 0.759 1.903 1.967 4.708 0.027 1.413
H9 1.231 1.606 -0.889 -2.947 0.274 -0.593
H10 -0.009 2.916 -0.824 -0.562 -0.345 -0.249
H11 -0.401 1.459 -1.748 -2.115 -1.723 -4.502
H12 -0.795 -0.699 1.206 0.953 0.398 -1.970
H13 0.368 -0.663 -1.706 -0.500 -0.639 1.632
H14 -0.566 -3.217 -1.294 -0.239 0.177 -1.036
H15 -0.557 -2.822 0.421 -0.314 0.298 -0.622
H16 1.940 -2.538 0.202 -3.198 -1.944 -2.368
H17 -0.809 2.861 1.316 0.203 -0.972 0.337
H18 -1.052 1.329 2.222 -0.599 -0.420 0.795